Vibrations (computed, isolated molecules, harmonic):

CCO[C@@]1(NC)CCO[C@@H]1CN[C@]12CCC[C@@H]1CNCS2, C15H29N3O2S:

Vibrational wavenumbers, cm⁻¹: 13, 25, 51, 62, 67, 79, 107, 110, 122, 148, 157, 173, 181, 210, 221, 244, 258, 272, 289, 313, 328, 335, 344, 361, 390, 402, 424, 450, 485, 492, 540, 567, 582, 639, 648, 671, 686, 708, 751, 778, 786, 796, 822, 831, 854, 878, 894, 905, 913, 928, 935, 948, 967, 998, 1013, 1021, 1024, 1042, 1065, 1074, 1079, 1107, 1111, 1124, 1133, 1137, 1143, 1158, 1159, 1164, 1169, 1182, 1188, 1195, 1201, 1219, 1237, 1251, 1255, 1270, 1281, 1292, 1298, 1308, 1318, 1325, 1331, 1334, 1339, 1346, 1350, 1366, 1375, 1400, 1402, 1410, 1427, 1431, 1456, 1480, 1485, 1488, 1492, 1492, 1498, 1503, 1507, 1508, 1511, 1513, 1522, 1527, 1534, 1534, 1539, 3001, 3007, 3018, 3020, 3028, 3033, 3042, 3048, 3050, 3052, 3057, 3060, 3067, 3072, 3082, 3084, 3099, 3101, 3108, 3113, 3124, 3125, 3128, 3129, 3134, 3146, 3517, 3533, 3546
Zero-point energy: 280.6 kcal/mol
Entropy at 298.15 K (vibrations below 60 cm^-1 counted as 60): 639.8 J/(mol K)
Rotational constants (GHz): 0.457, 0.168, 0.148

CO[C@@H]1[C@H]([C@@H](C(=O)c2ccno2)[Si](C)(C)C)CONC[C@@H]1B(O)O, C14H25BN2O6Si:

Vibrational wavenumbers, cm⁻¹: 24, 34, 44, 47, 54, 64, 67, 88, 112, 118, 134, 147, 152, 158, 168, 170, 179, 187, 189, 192, 199, 210, 222, 226, 247, 248, 270, 294, 319, 331, 393, 416, 423, 439, 472, 481, 489, 533, 561, 592, 610, 631, 640, 658, 681, 697, 699, 706, 712, 731, 775, 796, 819, 826, 836, 863, 867, 869, 876, 895, 917, 928, 928, 942, 946, 950, 958, 1009, 1021, 1027, 1038, 1048, 1065, 1081, 1098, 1112, 1135, 1155, 1176, 1184, 1200, 1211, 1229, 1234, 1257, 1269, 1286, 1288, 1290, 1295, 1303, 1334, 1347, 1365, 1371, 1378, 1392, 1396, 1408, 1423, 1436, 1457, 1461, 1463, 1465, 1469, 1472, 1479, 1481, 1487, 1495, 1496, 1500, 1514, 1620, 1713, 2985, 2996, 2997, 3024, 3025, 3026, 3026, 3028, 3029, 3058, 3061, 3083, 3102, 3105, 3108, 3108, 3120, 3124, 3126, 3127, 3255, 3293, 3494, 3866, 3873
Zero-point energy: 250.1 kcal/mol
Entropy at 298.15 K (vibrations below 60 cm^-1 counted as 60): 737.6 J/(mol K)
Rotational constants (GHz): 0.270, 0.185, 0.155

CN(C)C[Si](C)(C)c1[nH]c(C(=O)O)nc1CSc1ccccc1, C16H23N3O2SSi:

Vibrational wavenumbers, cm⁻¹: 24, 28, 54, 61, 64, 70, 74, 82, 94, 100, 119, 139, 150, 156, 168, 180, 200, 204, 213, 236, 244, 268, 276, 287, 307, 345, 353, 380, 390, 409, 416, 436, 462, 474, 507, 562, 623, 647, 653, 674, 688, 698, 706, 707, 713, 722, 726, 755, 760, 779, 793, 796, 836, 856, 861, 864, 874, 901, 911, 942, 994, 1008, 1016, 1020, 1044, 1060, 1068, 1091, 1103, 1119, 1122, 1162, 1169, 1172, 1193, 1195, 1203, 1212, 1262, 1279, 1292, 1293, 1299, 1304, 1330, 1334, 1343, 1360, 1428, 1445, 1452, 1454, 1456, 1461, 1466, 1470, 1471, 1480, 1492, 1494, 1503, 1509, 1511, 1516, 1534, 1564, 1618, 1630, 1831, 2909, 2958, 2963, 3027, 3028, 3041, 3057, 3077, 3085, 3105, 3108, 3114, 3118, 3120, 3128, 3131, 3177, 3185, 3194, 3199, 3206, 3347, 3659
Zero-point energy: 234.1 kcal/mol
Entropy at 298.15 K (vibrations below 60 cm^-1 counted as 60): 706.3 J/(mol K)
Rotational constants (GHz): 0.248, 0.201, 0.158